# Conformers, computed (isolated molecules, atoms numbered as in the SMILES, hydrogens last, ±0.1 kcal/mol)

## C=C[C@H]1[C@H](CN)OCO[C@@]1(C(=O)O)C(=O)c1nnon1

conformer: shape | ΔE (kcal/mol)
- 1: C1-C2-C3-C4 123°; C3-C4-C5-N6 178°; C4-C5-N6-H28 -66°; O9-C10-C11-O12 -45°; C10-C11-O13-H32 176° | 0.00
- 2: C1-C2-C3-C4 123°; C3-C4-C5-N6 -67°; C4-C5-N6-H28 -58°; O9-C10-C11-O12 -150°; C10-C11-O13-H32 177° | 0.72
- 3: C1-C2-C3-C4 -29°; C3-C4-C5-N6 -178°; C4-C5-N6-H28 -65°; O9-C10-C11-O12 -35°; C10-C11-O13-H32 177°; C2 on C3 equatorial; C5 on C4 equatorial; C11 on C10 equatorial; C14 on C10 axial | 1.14
- 4: C1-C2-C3-C4 116°; C3-C4-C5-N6 171°; C4-C5-N6-H28 60°; O9-C10-C11-O12 -152°; C10-C11-O13-H32 -4°; C2 on C3 axial; C5 on C4 axial; C11 on C10 axial; C14 on C10 equatorial; hydrogen bond O13-H···O9 2.05 Å | 1.61
- 5: C1-C2-C3-C4 116°; C3-C4-C5-N6 -63°; C4-C5-N6-H28 63°; O9-C10-C11-O12 160°; C10-C11-O13-H32 13°; hydrogen bond O13-H···O9 1.95 Å | 2.01

## C=C[C@H]1[C@@H](CN)OCO[C@@]1(C(=O)O)C(=O)c1nnon1

- 1: C1-C2-C3-C4 117°; C3-C4-C5-N6 -60°; C4-C5-N6-H28 168°; O9-C10-C11-O12 -102°; C10-C11-O13-H32 -178°; C2 on C3 axial; C5 on C4 equatorial; C11 on C10 axial; C14 on C10 equatorial | 0.00
- 2: C1-C2-C3-C4 130°; C3-C4-C5-N6 -174°; C4-C5-N6-H28 -63°; O9-C10-C11-O12 -19°; C10-C11-O13-H32 -18°; C2 on C3 axial; C5 on C4 equatorial; C11 on C10 axial; C14 on C10 equatorial; hydrogen bond O13-H···O15 1.81 Å | 1.24
- 3: C1-C2-C3-C4 121°; C3-C4-C5-N6 76°; C4-C5-N6-H28 53°; O9-C10-C11-O12 -146°; C10-C11-O13-H32 -5°; C2 on C3 axial; C5 on C4 equatorial; C11 on C10 axial; C14 on C10 equatorial; hydrogen bond O13-H···O9 2.09 Å | 1.65
- 4: C1-C2-C3-C4 130°; C3-C4-C5-N6 73°; C4-C5-N6-H28 -66°; O9-C10-C11-O12 -17°; C10-C11-O13-H32 -18°; C2 on C3 axial; C5 on C4 equatorial; C11 on C10 axial; C14 on C10 equatorial; hydrogen bond O13-H···O15 1.81 Å | 2.64
- 5: C1-C2-C3-C4 -71°; C3-C4-C5-N6 -174°; C4-C5-N6-H28 180°; O9-C10-C11-O12 7°; C10-C11-O13-H32 -178°; C2 on C3 axial; C5 on C4 equatorial; C11 on C10 axial; C14 on C10 equatorial | 3.20

## C=C[C@H]1[C@@H](CNC(=O)c2cnon2)CCCN1C(C)=O

- 1: C1-C2-C3-C4 -15°; C3-C4-C5-N6 -48°; C4-C5-N6-C7 -78°; C5-N6-C7-O8 -5°; N6-C7-C9-C10 -179° | 0.00
- 2: C1-C2-C3-C4 -124°; C3-C4-C5-N6 -63°; C4-C5-N6-C7 102°; C5-N6-C7-O8 0°; N6-C7-C9-C10 -180° | 0.44
- 3: C1-C2-C3-C4 119°; C3-C4-C5-N6 -175°; C4-C5-N6-C7 -100°; C5-N6-C7-O8 1°; N6-C7-C9-C10 179° | 1.06
- 4: C1-C2-C3-C4 -28°; C3-C4-C5-N6 83°; C4-C5-N6-C7 98°; C5-N6-C7-O8 3°; N6-C7-C9-C10 -176° | 1.33
- 5: C1-C2-C3-C4 106°; C3-C4-C5-N6 -74°; C4-C5-N6-C7 111°; C5-N6-C7-O8 -1°; N6-C7-C9-C10 -179° | 1.45

## C=C[C@H]1[C@H](CO)C[C@]1(C)[C@](C)(/C=N/O)CNC(C)=O

- 1: C1-C2-C3-C4 124°; C3-C4-C5-O6 -61°; C4-C5-O6-H27 68°; C7-C8-C10-C11 171°; C8-C10-C12-N13 -124°; hydrogen bond O6-H···O19 2.03 Å; hydrogen bond N16-H···N13 2.28 Å | 0.00
- 2: C1-C2-C3-C4 111°; C3-C4-C5-O6 -56°; C4-C5-O6-H27 175°; C7-C8-C10-C11 54°; C8-C10-C12-N13 -127° | 1.51
- 3: C1-C2-C3-C4 126°; C3-C4-C5-O6 -53°; C4-C5-O6-H27 -177°; C7-C8-C10-C11 -62°; C8-C10-C12-N13 -123° | 2.96
- 4: C1-C2-C3-C4 128°; C3-C4-C5-O6 -175°; C4-C5-O6-H27 62°; C7-C8-C10-C11 -60°; C8-C10-C12-N13 -123° | 3.52
- 5: C1-C2-C3-C4 3°; C3-C4-C5-O6 -175°; C4-C5-O6-H27 59°; C7-C8-C10-C11 53°; C8-C10-C12-N13 -122° | 3.94

## C=C[C@H]1[C@@H](CO)C[C@]1(C)[C@](C)(/C=N/O)CNC(C)=O

- 1: C1-C2-C3-C4 119°; C3-C4-C5-O6 61°; C4-C5-O6-H27 176°; C7-C8-C10-C11 60°; C8-C10-C12-N13 90° | 0.00
- 2: C1-C2-C3-C4 125°; C3-C4-C5-O6 -67°; C4-C5-O6-H27 64°; C7-C8-C10-C11 -171°; C8-C10-C12-N13 127° | 0.77
- 3: C1-C2-C3-C4 135°; C3-C4-C5-O6 -70°; C4-C5-O6-H27 -56°; C7-C8-C10-C11 -54°; C8-C10-C12-N13 -125° | 0.81
- 4: C1-C2-C3-C4 135°; C3-C4-C5-O6 171°; C4-C5-O6-H27 59°; C7-C8-C10-C11 68°; C8-C10-C12-N13 105° | 1.13
- 5: C1-C2-C3-C4 124°; C3-C4-C5-O6 170°; C4-C5-O6-H27 60°; C7-C8-C10-C11 -42°; C8-C10-C12-N13 -116° | 2.66

## C=C[C@H]1[C@H](CO)SCN[C@H]1S(=O)(=O)NC1CCSCC1

- 1: C1-C2-C3-C4 -10°; C3-C4-C5-O6 -77°; C4-C5-O6-H28 -71°; N9-C10-S11-O12 178°; C10-S11-N14-C15 -62° | 0.00
- 2: C1-C2-C3-C4 119°; C3-C4-C5-O6 177°; C4-C5-O6-H28 61°; N9-C10-S11-O12 52°; C10-S11-N14-C15 -92° | 0.54
- 3: C1-C2-C3-C4 -7°; C3-C4-C5-O6 53°; C4-C5-O6-H28 174°; N9-C10-S11-O12 180°; C10-S11-N14-C15 -69° | 1.08
- 4: C1-C2-C3-C4 118°; C3-C4-C5-O6 -64°; C4-C5-O6-H28 -176°; N9-C10-S11-O12 179°; C10-S11-N14-C15 -84° | 2.37
- 5: C1-C2-C3-C4 117°; C3-C4-C5-O6 -54°; C4-C5-O6-H28 -56°; N9-C10-S11-O12 67°; C10-S11-N14-C15 109° | 3.14